Reaction enthalpies from bond strengths, computed (gas phase, 298.15 K, bond dissociation enthalpies in kcal/mol, machine-learned potential, ±0.6 kcal/mol)

O=CC1CCN(C(=O)O)CC1 + hydrogen bromide (Br) -> O=CC1CCN(Br)CC1 + formic acid (O=CO)
Broken: N-C in O=CC1CCN(C(=O)O)CC1 97.7, Br-H in hydrogen bromide (Br) 87.2
Formed: N-Br in O=CC1CCN(Br)CC1 47.7, C-H in formic acid (O=CO) 98.4
ΔH = 184.9 - 146.1 = 38.8 kcal/mol

O=CC1CCN(C(F)(F)F)CC1 + ammonia (N) -> NC(=O)C1CCN(C(F)(F)F)CC1 + hydrogen ([H][H])
Broken: C-H in O=CC1CCN(C(F)(F)F)CC1 89.4, N-H in ammonia (N) 107.2
Formed: C-N in NC(=O)C1CCN(C(F)(F)F)CC1 98.6, H-H in hydrogen ([H][H]) 104.1
ΔH = 196.6 - 202.7 = -6.1 kcal/mol